## Calculated reaction energies (isolated molecules, 298.15 K, ±3 kJ/mol)

reaction: type | heat of reaction (kJ/mol) | Gibbs energy of reaction (kJ/mol) | log10 K
- CC(=O)NN1CCC(CN)C1 + C ⇌ CC(=O)NN1CCC(C)C1 + CN: exchange of groups with methane | 20.2 | 8.7 | -1.5
- O=Cc1ccc2cc(Cl)oc2c1 + O ⇌ OC(O)c1ccc2cc(Cl)oc2c1: hydration of the carbonyl group | -13.1 | 34.0 | -6.0
- CSc1cc(C2CC2)cc(C(F)(F)F)n1 + O[N+](=O)[O-] ⇌ CSc1cc(C2CC2)c([N+](=O)[O-])c(C(F)(F)F)n1 + O: nitration of the aromatic ring with nitric acid | -82.0 | -75.7 | 13.3